# Conformers (computed, gas phase, atoms numbered as in the SMILES, hydrogens last, from a machine-learned potential, ±0.1 kcal/mol)

## CC(=O)NC=C=Cc1cccs1

| conformer | shape | relative energy (kcal/mol) |
| --- | --- | --- |
| 1 | C1-C2-N4-C5 -179°; C2-N4-C5-C6 -180°; C6-C7-C8-C9 -3° | 0.00 |
| 2 | C1-C2-N4-C5 -178°; C2-N4-C5-C6 179°; C6-C7-C8-C9 3° | 0.01 |
| 3 | C1-C2-N4-C5 0°; C2-N4-C5-C6 180°; C6-C7-C8-C9 179° | 0.99 |
| 4 | C1-C2-N4-C5 2°; C2-N4-C5-C6 12°; C6-C7-C8-C9 179° | 1.66 |

## CC(=O)OC=C=CCC(=O)O

| conformer | shape | relative energy (kcal/mol) |
| --- | --- | --- |
| 1 | C1-C2-O4-C5 -179°; C2-O4-C5-C6 -179°; C6-C7-C8-C9 -133°; C7-C8-C9-O10 -14°; C8-C9-O11-H19 178° | 0.00 |
| 2 | C1-C2-O4-C5 180°; C2-O4-C5-C6 178°; C6-C7-C8-C9 131°; C7-C8-C9-O10 10°; C8-C9-O11-H19 -179° | 0.00 |
| 3 | C1-C2-O4-C5 -179°; C2-O4-C5-C6 -175°; C6-C7-C8-C9 134°; C7-C8-C9-O10 15°; C8-C9-O11-H19 -178° | 0.02 |
| 4 | C1-C2-O4-C5 -179°; C2-O4-C5-C6 32°; C6-C7-C8-C9 111°; C7-C8-C9-O10 121°; C8-C9-O11-H19 1°; hydrogen bond O11-H···O3 1.87 Å | 0.72 |
| 5 | C1-C2-O4-C5 179°; C2-O4-C5-C6 -178°; C6-C7-C8-C9 126°; C7-C8-C9-O10 143°; C8-C9-O11-H19 -178° | 1.39 |

19
CC(=O)OC=C=CCC(=O)O conformer 1, 0.00 kcal/mol
C 0.4982 -4.0811 -0.2273
C 0.5512 -2.9219 -1.1725
O 0.9620 -2.9439 -2.2997
O 0.0595 -1.8058 -0.5683
C 0.0387 -0.6507 -1.3389
C -0.4070 0.4643 -0.8258
C -0.8478 1.5989 -0.3502
C 0.0353 2.6074 0.3225
C -0.5631 3.1182 1.6070
O -1.7017 2.9718 1.9614
O 0.3451 3.8077 2.3261
H -0.5255 -4.2338 0.1068
H 0.8694 -4.9687 -0.7257
H 1.1026 -3.8619 0.6505
H 0.4016 -0.7598 -2.3490
H -1.9004 1.8447 -0.4289
H 0.1733 3.4814 -0.3201
H 1.0262 2.2052 0.5212
H -0.1176 4.1280 3.1109

19
CC(=O)OC=C=CCC(=O)O conformer 2, 0.00 kcal/mol
C 1.6576 -3.9906 0.1169
C 1.9954 -2.5508 0.3479
O 2.9913 -2.1321 0.8697
O 0.9967 -1.7549 -0.1238
C 1.1797 -0.3868 0.0334
C 0.2862 0.4467 -0.4270
C -0.5822 1.3190 -0.8661
C -1.7467 1.7995 -0.0524
C -1.8633 3.3012 -0.0632
O -1.2456 4.0515 -0.7694
O -2.7875 3.7230 0.8232
H 1.5158 -4.1659 -0.9473
H 2.4601 -4.6116 0.4970
H 0.7233 -4.2312 0.6192
H 2.0850 -0.0949 0.5422
H -0.4776 1.7289 -1.8638
H -1.6848 1.4532 0.9772
H -2.6846 1.4111 -0.4583
H -2.8186 4.6849 0.7447

19
CC(=O)OC=C=CCC(=O)O conformer 3, 0.02 kcal/mol
C -2.8523 2.5077 -2.0373
C -1.5034 1.8729 -2.1694
O -0.8704 1.7582 -3.1821
O -1.0713 1.4387 -0.9542
C 0.1878 0.8517 -0.9245
C 0.6268 0.3162 0.1824
C 1.0938 -0.2473 1.2652
C 0.8650 -1.6926 1.5957
C 2.1260 -2.3771 2.0531
O 3.1386 -1.8303 2.3985
O 1.9763 -3.7164 2.0626
H -3.5281 1.8387 -1.5105
H -2.7622 3.4192 -1.4494
H -3.2368 2.7408 -3.0232
H 0.7393 0.8864 -1.8509
H 1.6714 0.3333 1.9746
H 0.1506 -1.7864 2.4184
H 0.4438 -2.2340 0.7519
H 2.8051 -4.0798 2.3991

19
CC(=O)OC=C=CCC(=O)O conformer 4, 0.72 kcal/mol
C -0.6872 2.6229 -2.0995
C -0.3687 1.3362 -1.4063
O 0.3679 1.2199 -0.4621
O -1.0319 0.3121 -1.9880
C -0.9002 -0.9796 -1.4795
C -0.7065 -1.2927 -0.2270
C -0.4568 -1.6621 1.0013
C 0.9385 -1.7937 1.5486
C 1.2317 -0.7217 2.5892
O 1.5441 -0.9748 3.7197
O 1.1251 0.5445 2.1668
H -0.5747 2.5090 -3.1744
H -1.7256 2.8813 -1.8990
H -0.0363 3.4034 -1.7241
H -1.0259 -1.7108 -2.2618
H -1.2808 -1.8362 1.6843
H 1.0740 -2.7547 2.0378
H 1.6600 -1.7005 0.7370
H 0.8532 0.5977 1.2370

## CC(=O)OC=C=CCCO

| conformer | shape | relative energy (kcal/mol) |
| --- | --- | --- |
| 1 | C1-C2-O4-C5 177°; C2-O4-C5-C6 94°; C6-C7-C8-C9 -1°; C7-C8-C9-O10 70°; C8-C9-O10-H20 -102°; hydrogen bond O10-H···O3 1.95 Å | 0.00 |
| 2 | C1-C2-O4-C5 -179°; C2-O4-C5-C6 -178°; C6-C7-C8-C9 99°; C7-C8-C9-O10 -65°; C8-C9-O10-H20 51° | 0.38 |
| 3 | C1-C2-O4-C5 179°; C2-O4-C5-C6 89°; C6-C7-C8-C9 17°; C7-C8-C9-O10 -69°; C8-C9-O10-H20 105°; hydrogen bond O10-H···O3 2.04 Å | 0.48 |
| 4 | C1-C2-O4-C5 179°; C2-O4-C5-C6 -179°; C6-C7-C8-C9 105°; C7-C8-C9-O10 60°; C8-C9-O10-H20 -75° | 1.74 |
| 5 | C1-C2-O4-C5 -179°; C2-O4-C5-C6 -177°; C6-C7-C8-C9 0°; C7-C8-C9-O10 177°; C8-C9-O10-H20 67° | 1.80 |

## CC(=O)OC=C=CCN

| conformer | shape | relative energy (kcal/mol) |
| --- | --- | --- |
| 1 | C1-C2-O4-C5 179°; C2-O4-C5-C6 178°; C6-C7-C8-N9 0°; C7-C8-N9-H17 58° | 0.00 |
| 2 | C1-C2-O4-C5 180°; C2-O4-C5-C6 179°; C6-C7-C8-N9 124°; C7-C8-N9-H17 -68° | 0.87 |
| 3 | C1-C2-O4-C5 178°; C2-O4-C5-C6 178°; C6-C7-C8-N9 118°; C7-C8-N9-H17 61° | 0.88 |
| 4 | C1-C2-O4-C5 180°; C2-O4-C5-C6 179°; C6-C7-C8-N9 128°; C7-C8-N9-H17 -178° | 2.55 |

18
CC(=O)OC=C=CCN conformer 1, 0.00 kcal/mol
C -0.1719 -1.6441 -3.2610
C 0.7484 -1.3413 -2.1197
O 1.9465 -1.4072 -2.1408
O 0.0297 -0.9744 -1.0245
C 0.7629 -0.6740 0.1192
C 0.1454 -0.2760 1.1992
C -0.4364 0.1628 2.2847
C -0.6909 1.6263 2.5712
N -0.2530 2.5720 1.5637
H 0.4143 -1.8878 -4.1390
H -0.8150 -2.4807 -2.9955
H -0.8104 -0.7858 -3.4569
H 1.8294 -0.8086 0.0308
H -0.7710 -0.5500 3.0328
H -1.7624 1.7602 2.7316
H -0.2113 1.8798 3.5185
H -0.6959 2.3585 0.6788
H 0.7417 2.4703 1.4070

18
CC(=O)OC=C=CCN conformer 2, 0.87 kcal/mol
C 0.9270 3.7705 -0.8571
C 0.6601 2.8158 0.2645
O 0.8574 3.0221 1.4304
O 0.1526 1.6528 -0.2230
C -0.1368 0.6688 0.7164
C -0.6496 -0.4686 0.3311
C -1.1523 -1.6254 -0.0144
C -0.3212 -2.8256 -0.3680
N -0.7048 -3.9446 0.4906
H 0.0083 3.9501 -1.4108
H 1.6466 3.3314 -1.5447
H 1.3123 4.6992 -0.4529
H 0.0873 0.9273 1.7393
H -2.2282 -1.7621 -0.0369
H -0.5410 -3.1114 -1.3979
H 0.7372 -2.5559 -0.3164
H -0.4281 -3.7565 1.4451
H -0.2268 -4.7880 0.2046

18
CC(=O)OC=C=CCN conformer 3, 0.88 kcal/mol
C -3.1604 -0.4864 -2.3503
C -2.1064 -1.2072 -1.5691
O -2.0822 -2.3837 -1.3332
O -1.1610 -0.3297 -1.1386
C -0.1386 -0.8635 -0.3622
C 0.8317 -0.0948 0.0546
C 1.8094 0.6403 0.5176
C 1.7798 1.3420 1.8537
N 2.8054 0.8936 2.7904
H -3.8268 -1.2097 -2.8056
H -3.7210 0.1605 -1.6781
H -2.6991 0.1417 -3.1079
H -0.2185 -1.9190 -0.1551
H 2.7159 0.7471 -0.0716
H 1.9142 2.4131 1.6996
H 0.8030 1.2002 2.3121
H 3.7280 1.0605 2.4104
H 2.7265 -0.1049 2.9333

18
CC(=O)OC=C=CCN conformer 4, 2.55 kcal/mol
C -3.3216 1.6992 1.4402
C -2.5428 1.4888 0.1791
O -2.9127 1.7508 -0.9321
O -1.3303 0.9449 0.4656
C -0.4989 0.6908 -0.6204
C 0.6930 0.1950 -0.4237
C 1.8888 -0.3092 -0.2735
C 2.1897 -1.7817 -0.2453
N 3.2430 -2.0897 -1.2131
H -2.7522 2.3268 2.1220
H -4.2714 2.1636 1.2029
H -3.4837 0.7416 1.9306
H -0.9115 0.9341 -1.5866
H 2.7323 0.3639 -0.1485
H 2.4496 -2.0617 0.7828
H 1.2937 -2.3341 -0.5203
H 3.4275 -3.0839 -1.2186
H 4.1076 -1.6394 -0.9412

## CC(=O)OC=C=CCc1ccccc1

| conformer | shape | relative energy (kcal/mol) |
| --- | --- | --- |
| 1 | C1-C2-O4-C5 180°; C2-O4-C5-C6 179°; C6-C7-C8-C9 2°; C7-C8-C9-C10 -93° | 0.00 |
| 2 | C1-C2-O4-C5 -178°; C2-O4-C5-C6 -178°; C6-C7-C8-C9 118°; C7-C8-C9-C10 -66° | 0.17 |
| 3 | C1-C2-O4-C5 -179°; C2-O4-C5-C6 180°; C6-C7-C8-C9 119°; C7-C8-C9-C10 106° | 0.26 |
| 4 | C1-C2-O4-C5 -178°; C2-O4-C5-C6 -173°; C6-C7-C8-C9 120°; C7-C8-C9-C10 -59° | 0.29 |
| 5 | C1-C2-O4-C5 179°; C2-O4-C5-C6 176°; C6-C7-C8-C9 119°; C7-C8-C9-C10 -80° | 0.32 |

## CC(=O)OC=C=CCl

| conformer | shape | relative energy (kcal/mol) |
| --- | --- | --- |
| 1 | C1-C2-O4-C5 179°; C2-O4-C5-C6 179° | 0.00 |
| 2 | C1-C2-O4-C5 180°; C2-O4-C5-C6 -4° | 2.21 |
| 3 | C1-C2-O4-C5 -19°; C2-O4-C5-C6 -40° | 6.46 |

13
CC(=O)OC=C=CCl conformer 1, 0.00 kcal/mol
C -2.1252 -1.3375 0.8800
C -1.2530 -0.9172 -0.2595
O -1.3788 -1.2314 -1.4089
O -0.2543 -0.1004 0.1945
C 0.6406 0.3497 -0.7560
C 1.6112 1.1546 -0.4145
C 2.5936 1.9612 -0.1352
Cl 4.1620 1.3941 0.3424
H -2.5348 -0.4574 1.3705
H -2.9232 -1.9682 0.5069
H -1.5282 -1.8766 1.6123
H 0.4730 -0.0079 -1.7608
H 2.5172 3.0369 -0.1716

13
CC(=O)OC=C=CCl conformer 2, 2.21 kcal/mol
C 1.7425 1.7121 0.8001
C 0.6314 0.7587 0.4865
O -0.3560 0.5745 1.1357
O 0.9014 0.1041 -0.6825
C 0.0070 -0.8288 -1.1649
C -1.0939 -1.2706 -0.6129
C -2.2077 -1.8237 -0.2265
Cl -3.7580 -1.1399 -0.5918
H 1.5284 2.2130 1.7368
H 2.6831 1.1700 0.8677
H 1.8359 2.4400 -0.0030
H 0.3431 -1.1939 -2.1234
H -2.2573 -2.7154 0.3781

13
CC(=O)OC=C=CCl conformer 3, 6.46 kcal/mol
C -0.9399 -1.2126 -0.2281
C -0.2439 -0.8557 -1.5101
O -0.6701 -1.0870 -2.6001
O 1.0083 -0.2776 -1.4309
C 1.4753 0.3221 -0.2885
C 0.7793 1.0731 0.5267
C 0.1140 1.7943 1.3828
Cl -0.6733 1.0995 2.7652
H -1.6723 -1.9762 -0.4652
H -0.2439 -1.5680 0.5269
H -1.4537 -0.3435 0.1778
H 2.5367 0.1694 -0.1582
H -0.0166 2.8623 1.3017